Bonds broken and formed, calculated (isolated molecules, 298.15 K, bond dissociation enthalpies in kcal/mol, from a machine-learned potential, ±0.5 kcal/mol)

COCC([SiH3])CO + hydrogen, [H][H] -> CC([SiH3])CO + methanol, CO; broken C-O in COCC([SiH3])CO 85.1, H-H in hydrogen, [H][H] 104.1; formed C-H in CC([SiH3])CO 98.4, O-H in methanol, CO 104.7; ΔH 189.2 - 203.1 = -13.9 kcal/mol

CP(C)C(CO)Cc1cccs1 + hydrogen sulfide, S -> OCS + CP(C)CCc1cccs1; broken C-C in CP(C)C(CO)Cc1cccs1 80.8, S-H in hydrogen sulfide, S 90.9; formed C-S in OCS 72.8, C-H in CP(C)CCc1cccs1 96.1; ΔH 171.7 - 168.9 = 2.8 kcal/mol